# Calculated electron affinities of radicals (isolated molecules, 298.15 K, ±0.02 eV)

radical: anion, electron affinity (eV)
- C#Cc1ccccc1C[NH]: C#Cc1ccccc1C[NH-], 1.095
- [C]#Cc1ccccc1CN: [C-]#Cc1ccccc1CN, 3.405